## Bonds broken and formed (calculated, isolated molecules, 298.15 K, bond dissociation enthalpies in kcal/mol, ±0.6 kcal/mol)

C#Cc1cc(C)cc(C(=O)OC)c1 + S (hydrogen sulfide) -> CS (methanethiol) + C#Cc1cc(C)cc(C(=O)O)c1; broken C-O in C#Cc1cc(C)cc(C(=O)OC)c1 87.8, S-H in S (hydrogen sulfide) 90.9; formed C-S in CS (methanethiol) 74.4, O-H in C#Cc1cc(C)cc(C(=O)O)c1 109.6; ΔH 178.7 - 184.0 = -5.3 kcal/mol